## Calculated geometry of O=C(N[C@@H]1CCCNC1)N[C@@H]1CCC[C@H]2NCO[C@H]21, C13H24N4O2 (gas phase, Å, at the energy minimum)

43
C13H24N4O2
O 0.0568 -0.8282 1.1401
C -0.1882 0.1617 0.4716
N -0.8527 1.2564 0.9715
C -1.0827 1.3548 2.4023
C -2.1457 2.4029 2.6911
C -2.3659 2.5266 4.1957
C -1.0446 2.7993 4.9099
N 0.0015 1.8303 4.6049
C 0.2011 1.6812 3.1701
N 0.1738 0.2829 -0.8575
C 0.6634 -0.9099 -1.5334
C 2.1088 -1.2255 -1.1738
C 2.5614 -2.5481 -1.8269
C 1.6199 -3.0077 -2.9446
C 1.2020 -1.8537 -3.8428
N 0.1202 -2.2468 -4.7606
C -1.0682 -1.7812 -4.0909
O -0.7403 -0.5256 -3.4938
C 0.6009 -0.6680 -3.0302
H -0.7095 2.1243 0.4817
H -1.4375 0.3755 2.7286
H -1.8078 3.3687 2.2969
H -3.0712 2.1478 2.1740
H -3.0826 3.3207 4.4126
H -2.7926 1.5940 4.5758
H -0.6726 3.7847 4.6131
H -1.1876 2.8235 5.9900
H -0.2397 0.9313 5.0045
H 0.9411 0.9037 2.9881
H 0.6044 2.6251 2.7863
H -0.4771 0.8180 -1.4135
H 0.0283 -1.7606 -1.2691
H 2.7237 -0.3917 -1.5227
H 2.2083 -1.2694 -0.0925
H 3.5690 -2.4298 -2.2275
H 2.6194 -3.3335 -1.0742
H 0.7232 -3.4604 -2.5178
H 2.0908 -3.7781 -3.5538
H 2.0607 -1.5175 -4.4237
H 0.2173 -1.7220 -5.6209
H -1.8961 -1.6311 -4.7768
H -1.3516 -2.4938 -3.3120
H 1.1181 0.2690 -3.2497

Rotational constants (GHz): 1.046, 0.143, 0.131